## Heats of reaction (calculated, isolated molecules, 298.15 K, ±4 kJ/mol)

| reaction | heat of reaction (kJ/mol) |
| --- | --- |
| COC(=O)CC(=O)OC(C)Cc1ccc(F)cc1 + O[N+](=O)[O-] → COC(=O)CC(=O)OC(C)Cc1ccc(F)cc1[N+](=O)[O-] + O | -111.2 |
| COC(=O)CC(=O)OC(C)Cc1ccc(F)cc1 + ClCl → COC(=O)CC(=O)OC(C)(Cl)Cc1ccc(F)cc1 + Cl | -120.5 |
| COC(=O)CC(=O)OC(C)Cc1ccc(F)cc1 + C → COC(=O)CC(=O)OC(C)C + Cc1ccc(F)cc1 | 15.5 |
| COC(=O)CC(=O)OC(C)Cc1ccc(F)cc1 + O → CC(O)Cc1ccc(F)cc1 + COC(=O)CC(=O)O | 16.8 |
| COC(=O)CC(=O)OC(C)Cc1ccc(F)cc1 + ClCl → COC(=O)CC(=O)OC(C)C(Cl)c1ccc(F)cc1 + Cl | -117.3 |
| COC(=O)CC(=O)OC(C)Cc1ccc(F)cc1 + O[N+](=O)[O-] → COC(=O)CC(=O)OC(C)Cc1ccc(F)c([N+](=O)[O-])c1 + O | -101.6 |
| COC(=O)CC(=O)OC(C)Cc1ccc(F)cc1 + ClCl → COC(=O)CC(=O)OC(C)Cc1ccc(F)c(Cl)c1 + Cl | -113.2 |
| COC(=O)CC(=O)OC(C)Cc1ccc(F)cc1 + C → CCOC(=O)CC(=O)OC + CCc1ccc(F)cc1 | 31.8 |